Bond dissociation enthalpies (computed, isolated molecules, 298.15 K, ±0.02 eV)

C(=CC1CC1c1ccccc1)c1ccncc1:

bond: radicals formed | bond dissociation enthalpy (eV)
C-C: [CH]=Cc1ccncc1 + [CH]1CC1c1ccccc1 | 4.825
C-C: [CH]1CC1C=Cc1ccncc1 + phenyl radical, [c]1ccccc1 | 4.933
C-C: [CH]=CC1CC1c1ccccc1 + [c]1ccncc1 | 5.117
C-H: [C](=CC1CC1c1ccccc1)c1ccncc1 + hydrogen atom, [H] | 4.547
C-H: [C](=Cc1ccncc1)C1CC1c1ccccc1 + hydrogen atom, [H] | 4.622
C-H: C(=Cc1ccncc1)[C]1CC1c1ccccc1 + hydrogen atom, [H] | 4.051
C-H: [CH]1C(C=Cc2ccncc2)C1c1ccccc1 + hydrogen atom, [H] | 4.686
C-H: C(=CC1C[C]1c1ccccc1)c1ccncc1 + hydrogen atom, [H] | 4.202
C-H: [c]1ccccc1C1CC1C=Cc1ccncc1 + hydrogen atom, [H] | 4.882
C-H: [c]1cccc(C2CC2C=Cc2ccncc2)c1 + hydrogen atom, [H] | 4.904
C-H: [c]1ccc(C2CC2C=Cc2ccncc2)cc1 + hydrogen atom, [H] | 4.927
C-H: [c]1cnccc1C=CC1CC1c1ccccc1 + hydrogen atom, [H] | 4.932
C-H: [c]1cc(C=CC2CC2c2ccccc2)ccn1 + hydrogen atom, [H] | 4.657

O=[N+]([O-])C=Cc1cccs1:

C-C: [CH]=C[N+](=O)[O-] + [c]1cccs1 | 5.460
C-H: O=[N+]([O-])[C]=Cc1cccs1 + hydrogen atom, [H] | 5.080
C-H: O=[N+]([O-])C=[C]c1cccs1 + hydrogen atom, [H] | 4.549
C-H: O=[N+]([O-])C=Cc1[c]ccs1 + hydrogen atom, [H] | 5.040
C-H: O=[N+]([O-])C=Cc1c[c]cs1 + hydrogen atom, [H] | 5.039
C-H: O=[N+]([O-])C=Cc1cc[c]s1 + hydrogen atom, [H] | 5.111
C-N: O=[N+][O-] + [CH]=Cc1cccs1 | 3.147

CCC1CCCC(SC)O1:

C-C: methyl radical, [CH3] + [CH2]C1CCCC(SC)O1 | 3.950
C-C: ethyl radical, [CH2]C + CSC1CCC[CH]O1 | 3.851
C-S: CCC1CCC[CH]O1 + C[S] | 3.119
C-S: CCC1CCCC([S])O1 + methyl radical, [CH3] | 3.246
C-H: [CH2]CC1CCCC(SC)O1 + hydrogen atom, [H] | 4.422
C-H: C[CH]C1CCCC(SC)O1 + hydrogen atom, [H] | 4.339
C-H: CC[C]1CCCC(SC)O1 + hydrogen atom, [H] | 4.154
C-H: CCC1[CH]CCC(SC)O1 + hydrogen atom, [H] | 4.354
C-H: CCC1C[CH]CC(SC)O1 + hydrogen atom, [H] | 4.295
C-H: CCC1CC[CH]C(SC)O1 + hydrogen atom, [H] | 4.285
C-H: CCC1CCC[C](SC)O1 + hydrogen atom, [H] | 4.000
C-H: [CH2]SC1CCCC(CC)O1 + hydrogen atom, [H] | 4.084